Tautomers, computed (isolated molecules, 298.15 K, from a machine-learned potential, ±0.4 kcal/mol)

| tautomer A | tautomer B | ΔH (A to B) (kcal/mol) | ΔG (A to B) (kcal/mol) |
| --- | --- | --- | --- |
| Cn1ncnc1N | Cn1nc[nH]c1=N | 12.6 | 12.3 |
| Cn1ncnc1N | Cn1[nH]cnc1=N | 23.6 | 24.3 |
| CC(=O)Nc1nnn[nH]1 | CC(=O)Nc1nn[nH]n1 | 3.9 | 4.1 |
| CC(=O)Nc1nnn[nH]1 | CC(=O)N=c1nn[nH][nH]1 | 39.1 | 38.8 |
| CC(=O)Nc1nnn[nH]1 | C=C(O)Nc1nn[nH]n1 | 24.9 | 24.9 |
| CC(=O)Nc1nnn[nH]1 | CC(O)=Nc1nnn[nH]1 | 5.1 | 5.8 |
| COC(=O)C1CN(C#N)CCO1 | COC(O)=C1CN(C#N)CCO1 | 24.1 | 23.6 |
| CNC(=O)C(N)CCl | CNC(O)C(N)=CCl | 24.8 | 25.4 |
| CNC(=O)C(N)CCl | CN=C(O)C(N)CCl | 13.5 | 13.6 |
| CNC(=O)C(N)CCl | CNC(O)C(=N)CCl | 22.1 | 22.7 |
| CNC(=O)C(N)CCl | CNC(O)=C(N)CCl | 22.3 | 22.3 |